Conformers (computed, gas phase, atoms numbered as in the SMILES, hydrogens last, from a machine-learned potential, ±0.4 kJ/mol)

CS(=O)(=O)[C@@H](N)CN:

{"conformer": "1", "shape": "C1-S2-C5-N6 159°; S2-C5-N6-H13 79°; S2-C5-C7-N8 -74°; C5-C7-N8-H17 -166°; hydrogen bond N8-H···O4 2.22 Å", "energy_above_the_lowest_kj_per_mol": 0.0}
{"conformer": "2", "shape": "C1-S2-C5-N6 -64°; S2-C5-N6-H13 67°; S2-C5-C7-N8 -83°; C5-C7-N8-H17 159°", "energy_above_the_lowest_kj_per_mol": 2.9}
{"conformer": "3", "shape": "C1-S2-C5-N6 169°; S2-C5-N6-H13 -60°; S2-C5-C7-N8 170°; C5-C7-N8-H17 58°", "energy_above_the_lowest_kj_per_mol": 4.0}
{"conformer": "4", "shape": "C1-S2-C5-N6 60°; S2-C5-N6-H13 60°; S2-C5-C7-N8 178°; C5-C7-N8-H17 159°", "energy_above_the_lowest_kj_per_mol": 5.0}
{"conformer": "5", "shape": "C1-S2-C5-N6 72°; S2-C5-N6-H13 49°; S2-C5-C7-N8 79°; C5-C7-N8-H17 -71°; hydrogen bond N8-H···O4 2.21 Å", "energy_above_the_lowest_kj_per_mol": 7.7}

CSC/C(=N/O)c1ccc(C#N)cc1:

{"conformer": "1", "shape": "C1-S2-C3-C4 65°; S2-C3-C4-N5 -113°; C4-N5-O6-H20 177°; C3-C4-C7-C8 -128°", "energy_above_the_lowest_kj_per_mol": 0.0}
{"conformer": "2", "shape": "C1-S2-C3-C4 -69°; S2-C3-C4-N5 110°; C4-N5-O6-H20 -176°; C3-C4-C7-C8 126°", "energy_above_the_lowest_kj_per_mol": 0.0}
{"conformer": "3", "shape": "C1-S2-C3-C4 -68°; S2-C3-C4-N5 97°; C4-N5-O6-H20 178°; C3-C4-C7-C8 50°", "energy_above_the_lowest_kj_per_mol": 0.6}
{"conformer": "4", "shape": "C1-S2-C3-C4 71°; S2-C3-C4-N5 -106°; C4-N5-O6-H20 179°; C3-C4-C7-C8 90°", "energy_above_the_lowest_kj_per_mol": 2.2}
{"conformer": "5", "shape": "C1-S2-C3-C4 85°; S2-C3-C4-N5 109°; C4-N5-O6-H20 -178°; C3-C4-C7-C8 -59°", "energy_above_the_lowest_kj_per_mol": 4.6}